**Interaction energies of CO/C=C/[SiH3] and formamide (NC=O), O···H (computed, isolated molecules, molecules kept rigid in the shapes that they have in contact, zero with the same shapes far apart, ±0.1 kcal/mol)**

{"distance_angstrom": 1.61, "energy_kcal_per_mol": -1.9}
{"distance_angstrom": 1.81, "energy_kcal_per_mol": -5.7}
{"distance_angstrom": 2.01, "energy_kcal_per_mol": -6.6}
{"distance_angstrom": 2.21, "energy_kcal_per_mol": -6.1}
{"distance_angstrom": 2.41, "energy_kcal_per_mol": -5.3}
{"distance_angstrom": 2.71, "energy_kcal_per_mol": -4.0}
{"distance_angstrom": 3.01, "energy_kcal_per_mol": -2.9}
{"distance_angstrom": 3.51, "energy_kcal_per_mol": -1.7}
{"distance_angstrom": 4.01, "energy_kcal_per_mol": -1.1}
{"distance_angstrom": 5.01, "energy_kcal_per_mol": -0.5}
{"distance_angstrom": 6.01, "energy_kcal_per_mol": -0.3}
{"distance_angstrom": 8.01, "energy_kcal_per_mol": -0.1}